## Calculated geometry and vibrations (gas phase, Å, at the energy minimum)

### C#C[C@@H]1c2nnc(C=C)cc2C[C@H](C#Cc2ncno2)[C@@H]1C(C)C, C19H18N4O

42
C#C[C@@H]1c2nnc(C=C)cc2C[C@H](C#Cc2ncno2)[C@@H]1C(C)C
C -2.93 0.15 0.40
C -1.89 -0.42 0.62
C -0.64 -1.13 0.90
C 0.31 -0.22 1.66
N -0.09 0.08 2.90
N 0.63 0.90 3.65
C 1.76 1.44 3.17
C 2.44 2.35 4.09
C 3.57 3.01 3.84
C 2.23 1.13 1.89
C 1.50 0.26 1.11
C 1.98 -0.18 -0.24
C 0.85 -0.72 -1.13
C 0.04 0.38 -1.65
C -0.61 1.31 -2.06
C -1.47 2.36 -2.47
N -1.16 3.58 -2.80
C -2.39 4.11 -3.07
N -3.40 3.29 -2.92
O -2.78 2.11 -2.52
C 0.01 -1.75 -0.36
C -1.00 -2.50 -1.24
C -1.75 -3.55 -0.43
C -0.33 -3.15 -2.44
H -3.83 0.67 0.19
H -0.89 -1.95 1.59
H 1.93 2.47 5.04
H 4.00 3.66 4.59
H 4.10 2.92 2.90
H 3.15 1.56 1.52
H 2.70 -0.99 -0.10
H 2.50 0.64 -0.74
H 1.31 -1.21 -1.98
H -2.55 5.13 -3.39
H 0.74 -2.50 0.01
H -1.72 -1.76 -1.60
H -2.35 -3.11 0.37
H -1.06 -4.27 0.01
H -2.43 -4.10 -1.07
H 0.07 -2.43 -3.14
H 0.48 -3.81 -2.12
H -1.05 -3.76 -2.98

Vibrational wavenumbers, cm⁻¹: 16, 18, 30, 37, 50, 75, 79, 102, 120, 127, 135, 148, 175, 191, 221, 229, 245, 292, 307, 322, 347, 348, 386, 400, 410, 419, 438, 452, 490, 502, 508, 537, 559, 578, 602, 644, 646, 664, 672, 698, 748, 749, 758, 799, 838, 873, 882, 896, 912, 922, 928, 934, 936, 944, 970, 972, 979, 995, 1014, 1027, 1043, 1058, 1078, 1120, 1143, 1155, 1172, 1174, 1186, 1200, 1210, 1233, 1250, 1259, 1265, 1278, 1298, 1309, 1311, 1317, 1346, 1361, 1365, 1392, 1399, 1408, 1420, 1425, 1435, 1472, 1478, 1492, 1507, 1508, 1510, 1527, 1582, 1604, 1638, 1682, 2172, 2315, 2995, 3025, 3027, 3032, 3048, 3058, 3071, 3092, 3100, 3106, 3117, 3126, 3156, 3184, 3188, 3248, 3274, 3457
Zero-point energy: 208.3 kcal/mol
Entropy at 298.15 K (vibrations below 60 cm^-1 counted as 60): 651.0 J/(mol K)
Rotational constants (GHz): 0.277, 0.179, 0.133

### C#C[C@@H]1c2nnc(C=C)cc2C[C@H](C#Cc2ncno2)[C@H]1C(C)C, C19H18N4O

42
C#C[C@@H]1c2nnc(C=C)cc2C[C@H](C#Cc2ncno2)[C@H]1C(C)C
C -0.45 2.64 -2.71
C 0.22 1.87 -2.07
C 1.02 0.93 -1.28
C 0.78 -0.47 -1.78
N 1.71 -1.03 -2.54
N 1.52 -2.25 -3.02
C 0.39 -2.91 -2.74
C 0.31 -4.25 -3.35
C -0.71 -5.10 -3.22
C -0.61 -2.37 -1.92
C -0.42 -1.11 -1.43
C -1.33 -0.39 -0.48
C -0.46 0.12 0.68
C -1.28 0.76 1.71
C -1.95 1.31 2.54
C -2.75 1.95 3.52
N -2.41 2.87 4.37
C -3.59 3.08 5.03
N -4.60 2.36 4.63
O -4.04 1.59 3.60
C 0.68 1.08 0.24
C 1.91 0.91 1.14
C 2.69 -0.37 0.86
C 2.83 2.12 1.04
H -1.03 3.32 -3.28
H 2.07 1.16 -1.44
H 1.17 -4.51 -3.94
H -1.59 -4.87 -2.63
H -0.69 -6.07 -3.70
H -1.51 -2.93 -1.68
H -2.11 -1.05 -0.11
H -1.80 0.46 -0.98
H -0.00 -0.76 1.14
H -3.71 3.79 5.83
H 0.31 2.10 0.37
H 1.53 0.86 2.16
H 2.06 -1.27 0.93
H 3.14 -0.36 -0.13
H 3.49 -0.49 1.59
H 2.30 3.04 1.30
H 3.67 2.02 1.73
H 3.24 2.23 0.04

Vibrational wavenumbers, cm⁻¹: 8, 20, 27, 33, 51, 75, 92, 99, 106, 116, 132, 168, 180, 196, 224, 232, 258, 263, 295, 308, 331, 345, 380, 404, 410, 430, 435, 475, 502, 506, 532, 554, 561, 574, 600, 626, 646, 649, 658, 692, 735, 748, 769, 789, 818, 842, 902, 913, 922, 926, 932, 938, 955, 968, 972, 976, 988, 997, 1009, 1027, 1046, 1049, 1078, 1105, 1126, 1145, 1155, 1167, 1186, 1207, 1216, 1230, 1251, 1263, 1268, 1291, 1296, 1304, 1314, 1318, 1346, 1355, 1367, 1387, 1399, 1414, 1425, 1434, 1440, 1476, 1489, 1491, 1505, 1508, 1514, 1516, 1587, 1603, 1648, 1682, 2169, 2314, 3012, 3029, 3032, 3034, 3054, 3064, 3083, 3103, 3105, 3110, 3113, 3116, 3157, 3188, 3189, 3248, 3275, 3460
Zero-point energy: 208.4 kcal/mol
Entropy at 298.15 K (vibrations below 60 cm^-1 counted as 60): 652.5 J/(mol K)
Rotational constants (GHz): 0.383, 0.118, 0.104

### NNCCc1ccc(NS(=O)(=O)c2cc(CNN)cnn2)cc1, C13H19N7O2S

42
NNCCc1ccc(NS(=O)(=O)c2cc(CNN)cnn2)cc1
N 0.90 -2.06 2.21
N -0.10 -1.87 1.21
C -0.11 -2.99 0.28
C 1.18 -3.18 -0.54
C 1.56 -1.88 -1.18
C 2.60 -1.10 -0.66
C 2.78 0.21 -1.06
C 1.93 0.77 -2.01
N 2.03 2.16 -2.30
S 0.71 3.10 -2.02
O 1.19 4.43 -1.91
O -0.32 2.75 -2.95
C 0.11 2.53 -0.43
C -1.24 2.24 -0.25
C -1.60 1.77 0.99
C -3.03 1.49 1.36
N -3.15 0.39 2.31
N -3.07 -0.90 1.72
C -0.56 1.60 1.92
N 0.71 1.89 1.68
N 1.06 2.37 0.48
C 0.95 -0.02 -2.62
C 0.77 -1.32 -2.19
H 0.57 -1.61 3.06
H 1.76 -1.59 1.95
H 0.11 -1.02 0.68
H -0.32 -3.89 0.87
H -0.95 -2.83 -0.40
H 1.98 -3.52 0.12
H 1.01 -3.96 -1.28
H 3.25 -1.52 0.10
H 3.54 0.82 -0.59
H 2.83 2.60 -1.87
H -1.94 2.38 -1.06
H -3.44 2.38 1.84
H -3.61 1.32 0.44
H -4.04 0.45 2.78
H -2.09 -1.19 1.66
H -3.46 -0.89 0.78
H -0.78 1.21 2.90
H 0.32 0.41 -3.38
H -0.03 -1.91 -2.63

Vibrational wavenumbers, cm⁻¹: 23, 34, 46, 58, 61, 63, 101, 115, 122, 138, 156, 173, 188, 218, 232, 236, 261, 269, 300, 333, 351, 368, 385, 412, 419, 431, 440, 455, 496, 505, 511, 534, 574, 577, 616, 631, 649, 672, 730, 736, 760, 769, 816, 831, 836, 843, 848, 877, 881, 914, 918, 929, 961, 966, 977, 986, 996, 1007, 1028, 1029, 1038, 1091, 1097, 1104, 1134, 1142, 1176, 1191, 1199, 1204, 1205, 1210, 1232, 1252, 1270, 1272, 1278, 1302, 1327, 1337, 1339, 1361, 1374, 1382, 1388, 1412, 1432, 1441, 1474, 1477, 1481, 1495, 1510, 1513, 1552, 1580, 1628, 1634, 1662, 1674, 1719, 2959, 3039, 3049, 3054, 3101, 3114, 3169, 3173, 3192, 3203, 3206, 3219, 3396, 3441, 3469, 3493, 3553, 3554, 3571
Zero-point energy: 213.5 kcal/mol
Entropy at 298.15 K (vibrations below 60 cm^-1 counted as 60): 640.2 J/(mol K)
Rotational constants (GHz): 0.305, 0.234, 0.163

### C=CC/C=C/[C@@H]1C[C@@H]1CC, C10H16

26
C=CC/C=C/[C@@H]1C[C@@H]1CC
C 0.72 -3.02 -1.30
C 0.78 -2.31 -2.43
C 0.16 -0.96 -2.64
C -0.74 -0.51 -1.54
C -0.49 0.53 -0.74
C -1.37 0.96 0.36
C -1.43 2.42 0.75
C -0.80 1.43 1.68
C 0.68 1.44 1.94
C 1.20 0.05 2.31
H 0.21 -2.64 -0.43
H 1.19 -3.99 -1.23
H 1.31 -2.73 -3.28
H -0.39 -0.98 -3.59
H 0.96 -0.22 -2.78
H -1.64 -1.09 -1.38
H 0.42 1.10 -0.89
H -2.30 0.41 0.42
H -2.40 2.84 1.00
H -0.77 3.09 0.22
H -1.40 1.15 2.54
H 1.21 1.81 1.06
H 0.90 2.14 2.75
H 1.03 -0.65 1.49
H 2.27 0.07 2.51
H 0.70 -0.33 3.19

Vibrational wavenumbers, cm⁻¹: 30, 58, 86, 115, 136, 170, 220, 227, 284, 323, 372, 424, 442, 534, 559, 609, 747, 799, 831, 844, 871, 916, 933, 939, 949, 982, 991, 1023, 1027, 1048, 1057, 1066, 1115, 1126, 1141, 1176, 1203, 1229, 1248, 1291, 1301, 1326, 1330, 1345, 1358, 1414, 1417, 1439, 1450, 1477, 1498, 1502, 1505, 1515, 1690, 1722, 3015, 3034, 3036, 3050, 3072, 3110, 3116, 3134, 3135, 3141, 3143, 3143, 3154, 3163, 3228, 3239
Zero-point energy: 146.3 kcal/mol
Entropy at 298.15 K (vibrations below 60 cm^-1 counted as 60): 442.8 J/(mol K)
Rotational constants (GHz): 2.029, 0.687, 0.560

### C=CC/C=C\[C@@H]1C[C@@H]1CC, C10H16

26
C=CC/C=C\[C@@H]1C[C@@H]1CC
C 1.28 2.79 -0.93
C 1.97 2.51 0.17
C 2.26 1.14 0.70
C 1.90 0.03 -0.24
C 0.92 -0.86 -0.10
C -0.03 -0.96 1.03
C -0.63 -2.30 1.37
C -1.50 -1.23 0.79
C -2.05 -1.34 -0.61
C -2.30 0.03 -1.23
H 1.11 3.81 -1.24
H 0.86 2.00 -1.54
H 2.37 3.34 0.76
H 3.33 1.08 0.94
H 1.74 1.02 1.66
H 2.51 -0.03 -1.14
H 0.80 -1.60 -0.88
H 0.18 -0.31 1.87
H -0.37 -3.12 0.72
H -0.74 -2.56 2.41
H -2.16 -0.73 1.48
H -1.37 -1.92 -1.23
H -2.99 -1.91 -0.58
H -1.37 0.59 -1.28
H -3.01 0.60 -0.64
H -2.70 -0.06 -2.24

Vibrational wavenumbers, cm⁻¹: 18, 32, 82, 124, 163, 175, 227, 232, 272, 328, 384, 458, 500, 529, 600, 624, 742, 775, 804, 838, 865, 902, 934, 936, 952, 984, 1001, 1002, 1022, 1041, 1057, 1063, 1101, 1114, 1140, 1171, 1204, 1239, 1240, 1293, 1298, 1326, 1334, 1347, 1365, 1414, 1432, 1447, 1466, 1484, 1498, 1501, 1505, 1515, 1690, 1710, 3024, 3035, 3037, 3069, 3075, 3110, 3116, 3134, 3141, 3143, 3143, 3154, 3162, 3183, 3227, 3240
Zero-point energy: 146.5 kcal/mol
Entropy at 298.15 K (vibrations below 60 cm^-1 counted as 60): 438.7 J/(mol K)
Rotational constants (GHz): 1.916, 0.771, 0.618

### C=CC/C=C\[C@@H]1C[C@H]1CC, C10H16

26
C=CC/C=C\[C@@H]1C[C@H]1CC
C -0.67 -2.59 -0.69
C -1.12 -2.60 0.56
C -1.87 -1.47 1.23
C -2.31 -0.38 0.31
C -1.59 0.71 0.01
C -0.25 1.03 0.51
C 0.14 2.48 0.72
C 0.74 1.71 -0.41
C 2.18 1.28 -0.36
C 2.44 0.02 -1.18
H -0.12 -3.43 -1.09
H -0.83 -1.74 -1.34
H -0.93 -3.47 1.18
H -2.74 -1.90 1.74
H -1.24 -1.07 2.03
H -3.28 -0.50 -0.17
H -2.02 1.43 -0.68
H 0.19 0.31 1.19
H -0.61 3.22 0.50
H 0.77 2.70 1.57
H 0.36 1.94 -1.40
H 2.46 1.11 0.68
H 2.82 2.09 -0.72
H 2.19 0.19 -2.23
H 3.48 -0.29 -1.12
H 1.81 -0.80 -0.82

Vibrational wavenumbers, cm⁻¹: 34, 38, 94, 112, 125, 177, 228, 236, 286, 334, 380, 444, 467, 538, 579, 636, 744, 773, 816, 852, 892, 901, 933, 938, 954, 983, 989, 1009, 1025, 1044, 1057, 1078, 1097, 1106, 1132, 1168, 1211, 1223, 1247, 1280, 1296, 1325, 1328, 1349, 1356, 1417, 1424, 1445, 1465, 1490, 1493, 1504, 1506, 1515, 1688, 1707, 3025, 3029, 3033, 3062, 3062, 3108, 3115, 3133, 3137, 3141, 3142, 3153, 3166, 3169, 3229, 3239
Zero-point energy: 146.4 kcal/mol
Entropy at 298.15 K (vibrations below 60 cm^-1 counted as 60): 440.0 J/(mol K)
Rotational constants (GHz): 1.739, 0.864, 0.642